Reaction energies (calculated, gas phase, 298.15 K, machine-learned potential, ±0.6 kcal/mol)

| reaction | type | reaction enthalpy (kcal/mol) |
| --- | --- | --- |
| CC#CCC(C)OC(C)=O + O -> CC#CCC(C)O + CC(=O)O | hydrolysis of the C(=O)-O bond | 2.5 |
| CC#CCC(C)OC(C)=O + C -> CC#CCC + CCOC(C)=O | exchange of groups with methane | 6.4 |